**Conformers of CCO[C@@H]1[C@@H]2C[C@@H](OC(=O)[C@@H]3CCc4scnc4O3)N[C@@H]2S[C@H]1S, computed (isolated molecules, atoms numbered as in the SMILES, hydrogens last, ±0.4 kJ/mol)**

{"conformer": "1", "shape": "C1-C2-O3-C4 69°; C2-O3-C4-C5 -113°; C6-C7-O8-C9 179°; C7-O8-C9-O10 14°; O8-C9-C11-C12 120°", "energy_above_the_lowest_kj_per_mol": 0.00}
{"conformer": "2", "shape": "C1-C2-O3-C4 -174°; C2-O3-C4-C5 -71°; C6-C7-O8-C9 -175°; C7-O8-C9-O10 2°; O8-C9-C11-C12 110°", "energy_above_the_lowest_kj_per_mol": 10.13}
{"conformer": "3", "shape": "C1-C2-O3-C4 76°; C2-O3-C4-C5 -127°; C6-C7-O8-C9 -175°; C7-O8-C9-O10 1°; O8-C9-C11-C12 97°", "energy_above_the_lowest_kj_per_mol": 20.03}
{"conformer": "4", "shape": "C1-C2-O3-C4 -173°; C2-O3-C4-C5 -70°; C6-C7-O8-C9 -75°; C7-O8-C9-O10 1°; O8-C9-C11-C12 -79°", "energy_above_the_lowest_kj_per_mol": 21.28}
{"conformer": "5", "shape": "C1-C2-O3-C4 -177°; C2-O3-C4-C5 -75°; C6-C7-O8-C9 56°; C7-O8-C9-O10 -5°; O8-C9-C11-C12 156°", "energy_above_the_lowest_kj_per_mol": 23.24}